## Bond dissociation enthalpy by substituent (computed, isolated molecules, 298.15 K, ±0.5 kcal/mol)

substituent: molecule; product; bond dissociation enthalpy (kcal/mol)
- methoxy: COCC(=O)C(C)=O; COC[C]=O + C[C]=O; 72.2
- bromo: CC(=O)C(=O)CBr; C[C]=O + O=[C]CBr; 72.3
- chloro: CC(=O)C(=O)CCl; C[C]=O + O=[C]CCl; 72.5
- amino: CC(=O)C(=O)CN; C[C]=O + NC[C]=O; 72.7
- cyclopropyl: CC(=O)C(=O)CC1CC1; C[C]=O + O=[C]CC1CC1; 73.4
- benzyl: CC(=O)C(=O)CCc1ccccc1; C[C]=O + O=[C]CCc1ccccc1; 73.4
- methyl: CCC(=O)C(C)=O; CC[C]=O + C[C]=O; 73.6
- aminomethyl: CC(=O)C(=O)CCN; C[C]=O + NCC[C]=O; 73.8
- chloromethyl: CC(=O)C(=O)CCCl; C[C]=O + O=[C]CCCl; 73.8
- silyl: CC(=O)C(=O)C[SiH3]; C[C]=O + O=[C]C[SiH3]; 73.8
- ethynyl: C#CCC(=O)C(C)=O; C#CC[C]=O + C[C]=O; 73.9
- oxiranyl: CC(=O)C(=O)CC1CO1; C[C]=O + O=[C]CC1CO1; 74.0
- hydroxymethyl: CC(=O)C(=O)CCO; C[C]=O + O=[C]CCO; 74.0
- 2-thienyl: CC(=O)C(=O)Cc1cccs1; C[C]=O + O=[C]Cc1cccs1; 74.2
- cyanomethyl: CC(=O)C(=O)CCC#N; C[C]=O + N#CCC[C]=O; 74.3
- 4-methoxyphenyl: COc1ccc(CC(=O)C(C)=O)cc1; COc1ccc(C[C]=O)cc1 + C[C]=O; 74.3
- 4-nitrophenyl: CC(=O)C(=O)Cc1ccc([N+](=O)[O-])cc1; C[C]=O + O=[C]Cc1ccc([N+](=O)[O-])cc1; 74.4
- nitro: CC(=O)C(=O)C[N+](=O)[O-]; C[C]=O + O=[C]C[N+](=O)[O-]; 74.7
- carboxymethyl: CC(=O)C(=O)CCC(=O)O; C[C]=O + O=[C]CCC(=O)O; 74.8
- 2-oxopropyl: CC(=O)CCC(=O)C(C)=O; CC(=O)CC[C]=O + C[C]=O; 74.9